**Reaction energies (calculated, gas phase, 298.15 K, ±2 kJ/mol)**

| reaction | ΔH (kJ/mol) |
| --- | --- |
| C=CC=C(C)F + 1,3-butadiene (C=CC=C) = C=CC1CC=CCC1(C)F | -157 |
| C=CC=C(C)F + water (O) = C=CC(O)C(C)F | -21 |
| C=CC=C(C)F + chlorine (ClCl) = C=CC=C(F)CCl + hydrogen chloride (Cl) | -104 |
| C=CC=C(C)F + hydrogen bromide (Br) = CC(F)=CCCBr | -55 |
| C=CC=C(C)F + hydrogen bromide (Br) = C=CC(Br)C(C)F | -44 |
| C=CC=C(C)F + water (O) = C=CCC(C)(O)F | -70 |
| C=CC=C(C)F + methane (C) = C=CC=CF + ethane (CC) | 38 |
| C=CC=C(C)F + methane (C) = C=C(C)F + propene (C=CC) | 32 |